**Electron affinities of radicals, computed (isolated molecules, 298.15 K, ±0.02 eV)**

radical	anion	electron affinity (eV)
CC(C[NH])Cc1ccccc1	CC(C[NH-])Cc1ccccc1	1.009
N#CC(O)(Cc1ccco1)C([O])=O	N#CC(O)(Cc1ccco1)C(=O)[O-]	4.750
C=C(c1c(CC)c(Br)c2nnc(C=N[O])nc2c1F)C(F)(F)F	C=C(c1c(CC)c(Br)c2nnc(C=N[O-])nc2c1F)C(F)(F)F	2.607
CN(CC1CC1)C(=O)[CH]C(F)(F)F	CN(CC1CC1)C(=O)[CH-]C(F)(F)F	2.554